Calculated enthalpies of isomers (isolated molecules, 298.15 K):

C6H11ClOS (±0.8 kJ/mol)

| isomer | enthalpy above the lowest of these (kJ/mol) |
| --- | --- |
| CSCC[C@@H](Cl)[C@H]1CO1 | 6 |
| CSCC[C@@H](Cl)[C@@H]1CO1 | 0 |

C7H10FN5O (±3 kJ/mol)

| isomer | enthalpy above the lowest of these (kJ/mol) |
| --- | --- |
| Cc1nnnc(C(N)=O)c1N(C)CF | 85 |
| CC(=O)NC/C(=C\F)n1cnnc1N | 0 |

C13H17Cl (±3 kJ/mol)

| isomer | enthalpy above the lowest of these (kJ/mol) |
| --- | --- |
| Cc1ccc(C[C@@H](Cl)C2CCC2)cc1 | 29 |
| CC(C)(C)c1cccc(/C=C/CCl)c1 | 6 |
| CC(C)(C)C/C=C/c1cccc(Cl)c1 | 0 |

C10H17ClO (±0.9 kJ/mol)

| isomer | enthalpy above the lowest of these (kJ/mol) |
| --- | --- |
| C=C[C@@]1(CC)CCCO[C@@H](Cl)C1 | 3 |
| C=C[C@@]1(CC)CCCO[C@H](Cl)C1 | 0 |

C10H17NS (±0.9 kJ/mol)

| isomer | enthalpy above the lowest of these (kJ/mol) |
| --- | --- |
| C=C[C@@H](S/C=C\N(C)C)C(=C)C | 13 |
| C=C[C@@H](S/C=C/N(C)C)C(=C)C | 0 |

C5H9NOS (±0.8 kJ/mol)

| isomer | enthalpy above the lowest of these (kJ/mol) |
| --- | --- |
| OCC/N=C\C=C/S | 20 |
| OCC/N=C\C=C\S | 15 |
| OCC/N=C/C=C/S | 4 |
| OCC/N=C/C=C\S | 0 |